Geometry, computed (isolated molecules, Å, at the energy minimum)

C=C/C=N\C(=O)CC, C6H9NO

17
C6H9NO
H 1.3186 3.4928 -1.3493
C 0.2026 -1.0831 -0.0155
H -1.4028 -0.1469 0.9836
C 0.8294 2.6528 -1.8190
H 0.3037 -0.8030 2.7392
N -0.2254 -0.7833 -1.3216
C -0.4444 -1.5069 2.3811
C -0.9207 -1.1285 0.9915
O 1.3534 -1.3502 0.2411
H 0.0136 -2.4932 2.3754
H -0.3200 0.5231 -2.8587
C 0.6898 1.4818 -1.1901
H 0.4560 2.7913 -2.8253
C 0.0169 0.3572 -1.8373
H -1.2778 -1.5138 3.0809
H -1.6693 -1.8267 0.6140
H 1.0763 1.3368 -0.1898

Rotational constants (GHz): 4.232, 1.080, 1.041

C=C/C=N/C(=O)CC(C)C, C8H13NO

23
C8H13NO
C 0.4284 -1.8064 1.7333
C 2.7731 -0.9309 1.8867
H -3.5567 1.6210 -4.3434
H -2.3830 0.5158 -0.9741
H 1.3222 -0.4411 -0.4675
H -3.9819 0.7242 -2.7846
C 1.1255 0.2005 0.3963
C -3.2553 1.2758 -3.3662
H 3.1147 -1.5740 1.0730
H -0.6255 -1.5480 1.6464
C -0.2345 0.8240 0.2249
H -1.2938 2.0705 -3.4471
C -1.6389 1.0614 -1.5605
H 1.8437 1.0224 0.3188
H 1.0003 0.0970 2.5154
H 0.5656 -2.3525 2.6664
H 0.6908 -2.4782 0.9128
H 3.4076 -0.0447 1.9026
C -2.0334 1.5206 -2.8815
O -1.0284 0.9886 1.1222
N -0.4694 1.2863 -1.0960
C 1.3071 -0.5619 1.7007
H 2.9220 -1.4706 2.8216

Rotational constants (GHz): 3.603, 0.506, 0.495

C=C/C=N/C(=O)CCO, C6H9NO2

18
C6H9NO2
H -1.5375 0.9929 3.6560
O -1.3698 1.4872 -1.1597
H 1.1178 -1.4172 -0.6533
C 0.7531 0.7232 -1.9822
H -1.1306 1.3397 1.2920
H 0.1315 -1.1874 -2.7769
C -0.3903 0.7961 -1.0085
N -0.2529 -0.0957 0.0999
H -0.2833 -1.4815 2.3209
H 0.5000 1.3522 -2.8332
H 1.6498 1.1202 -1.5012
C -1.1421 -0.0112 3.5799
O 1.6838 -1.4783 -1.4331
H 1.7417 -0.6722 -3.2744
H -1.1357 -0.6146 4.4748
C -0.7069 0.3360 1.2162
C 1.0542 -0.7086 -2.4321
C -0.6829 -0.4809 2.4149

Rotational constants (GHz): 2.806, 0.888, 0.697

C=C/C=N\C(=O)CCO, C6H9NO2

18
C6H9NO2
H 2.4190 -0.2076 -0.6492
H -1.5220 -0.1568 0.6862
H 3.0190 1.4120 1.1501
H 2.4243 2.2657 -0.2759
C 0.4211 0.4648 -0.9017
H 1.3918 -0.4209 0.7566
N -0.0261 -0.6993 -1.5341
C -1.0243 -1.3511 -1.0820
C 1.6489 0.2762 -0.0456
C 2.1403 1.5897 0.5339
C -1.7954 -1.0369 0.1180
C -2.8135 -1.8144 0.5001
O 1.1716 2.1896 1.3719
O -0.1019 1.5430 -1.0920
H -3.0898 -2.6882 -0.0753
H -3.3908 -1.5967 1.3857
H -1.3316 -2.2361 -1.6349
H 0.4593 2.4670 0.7880

Rotational constants (GHz): 2.971, 0.904, 0.814